Electron affinities of radicals, computed (gas phase, 298.15 K, machine-learned potential, ±0.4 kcal/mol):

radical: anion, electron affinity (kcal/mol)
CS(=O)(=O)[CH]CS: CS(=O)(=O)[CH-]CS, 53.8
[CH2]S(=O)(=O)CCS: [CH2-]S(=O)(=O)CCS, 57.1
CS(=O)(=O)CC[S]: CS(=O)(=O)CC[S-], 62.5